**Geometry, calculated (isolated molecules, Å, at the energy minimum)**

16
C6H5ClN2O2
H 0.773 -0.694 -2.237
C 0.531 1.415 0.373
N 1.262 1.317 -2.257
C 0.820 0.215 -1.652
C 0.442 0.217 -0.322
C -1.321 -2.407 1.489
C -1.093 -1.022 0.973
O 0.076 -0.982 0.253
O -1.796 -0.069 1.136
N 0.969 2.523 -0.223
Cl 1.882 3.834 -2.265
H -1.414 -3.095 0.650
H 0.251 1.491 1.413
C 1.306 2.402 -1.499
H -0.465 -2.722 2.081
H -2.223 -2.422 2.088
SMILES: CC(=O)Oc1cnc(Cl)nc1

24
C8H14O2
H 1.799 2.613 1.274
H 0.561 -0.899 1.411
C 1.180 0.799 0.255
H -0.187 2.379 -0.289
H -3.684 -1.077 0.434
C -0.810 0.569 -1.281
H 0.463 -2.535 -0.418
C 1.143 -0.706 0.506
H 2.153 -1.073 0.696
C -0.853 -0.944 -1.035
C -0.218 1.307 -0.085
C -1.883 -1.310 0.008
C 0.528 -1.475 -0.660
H 1.140 1.367 2.335
H -1.198 -1.431 -1.952
H -0.866 1.173 0.790
C 1.758 1.538 1.452
H 2.767 1.193 1.680
H -0.182 0.748 -2.157
H 1.172 -1.377 -1.538
O -1.709 -2.021 0.964
H 1.821 0.985 -0.615
O -3.091 -0.764 -0.261
H -1.806 0.940 -1.514
SMILES: C[C@@H]1CC[C@H](C(=O)O)CC1

50
C16H28N2O2S2
C -3.603 2.930 0.714
H 4.111 -2.902 -1.597
C 0.380 -2.298 0.549
C 3.800 -2.498 -0.633
C 1.359 -2.939 -0.451
N 2.673 -5.095 -0.846
C -1.087 2.350 1.222
H -3.561 1.955 0.235
H -1.904 4.801 -0.619
H -0.298 2.644 1.917
H -2.255 1.479 -1.170
H -1.542 3.906 -2.882
H 0.846 -3.266 -1.354
H -4.751 3.732 -0.913
S -1.324 0.610 1.630
C -2.341 3.165 1.559
C 2.156 -4.102 0.129
H 0.630 -2.613 1.568
H -1.033 1.649 -2.401
H 0.454 -0.337 2.488
C 2.424 -1.837 -0.769
H -4.217 4.923 0.249
O -2.127 0.005 0.609
C 4.013 -5.028 -0.214
C -1.564 2.187 -1.614
C 3.620 -3.656 0.359
H 3.939 -3.421 1.371
H 0.147 -0.396 -0.445
H 4.848 -5.062 -0.913
N 0.181 -0.003 1.574
C -2.248 3.416 -2.209
S -0.281 2.559 -0.381
C 0.641 -0.797 0.439
H -4.456 2.877 1.392
H -2.558 2.946 2.605
H 1.674 -4.560 0.998
C -3.896 4.036 -0.304
C -2.751 4.458 -1.218
H -3.078 3.065 -2.830
H 2.491 0.253 -0.069
H 2.225 -6.000 -0.814
O -1.734 0.567 3.002
H -2.051 4.217 1.515
H 2.636 -0.966 1.203
H -3.083 5.326 -1.791
C 2.149 -0.730 0.250
H 4.162 -5.771 0.574
H 2.281 -1.437 -1.774
H 4.562 -1.787 -0.310
H -0.662 -2.554 0.371
SMILES: O=S(=O)(N[C@H]1C[C@H]2C[C@@H]3CN[C@@H]3[C@H]2C1)[C@@H]1CCCCCCS1